Effects of one substituent (computed, gas phase, 298.15 K, machine-learned potential, ±0.5 kcal/mol)

**Bond dissociation enthalpy**

substituent    molecule                    product                             bond dissociation enthalpy (kcal/mol)
cyclopropyl    NC(C(=O)NCc1ccccc1)C1CC1    N[C](C(=O)NCc1ccccc1)C1CC1 + [H]    80.1
amino          NC(N)C(=O)NCc1ccccc1        N[C](N)C(=O)NCc1ccccc1 + [H]        82.0
aminomethyl    NCC(N)C(=O)NCc1ccccc1       NC[C](N)C(=O)NCc1ccccc1 + [H]       83.4
acetamido      CC(=O)NC(N)C(=O)NCc1ccccc1  CC(=O)N[C](N)C(=O)NCc1ccccc1 + [H]  83.5
dimethylamino  CN(C)C(N)C(=O)NCc1ccccc1    CN(C)[C](N)C(=O)NCc1ccccc1 + [H]    84.0
H              NCC(=O)NCc1ccccc1           N[CH]C(=O)NCc1ccccc1 + [H]          87.3
hydroxymethyl  NC(CO)C(=O)NCc1ccccc1       N[C](CO)C(=O)NCc1ccccc1 + [H]       87.3
fluoro         NC(F)C(=O)NCc1ccccc1        N[C](F)C(=O)NCc1ccccc1 + [H]        88.4

**Deprotonation enthalpy**

substituent      molecule                 product                     deprotonation enthalpy (kcal/mol)
azidocarbonyl    [N-]=[N+]=NC(=O)C1CCCO1  [N-]=[N+]=NC(=O)[C-]1CCCO1  360.0
peroxycarboxy    O=C(OO)C1CCCO1           O=C(OO)[C-]1CCCO1           363.3
nitro            O=[N+]([O-])C1CCCO1      O=[N+]([O-])[C-]1CCCO1      363.9
formyl           O=CC1CCCO1               O=C[C-]1CCCO1               366.9
acetyl           CC(=O)C1CCCO1            CC(=O)[C-]1CCCO1            369.5
carboxy          O=C(O)C1CCCO1            O=C(O)[C-]1CCCO1            372.7
methoxycarbonyl  COC(=O)C1CCCO1           COC(=O)[C-]1CCCO1           375.8
carbamoyl        NC(=O)C1CCCO1            NC(=O)[C-]1CCCO1            380.0